## Effects of one substituent (computed, isolated molecules, 298.15 K, ±0.5 kcal/mol)

### Bond dissociation enthalpy

substituent: molecule | product | bond dissociation enthalpy (kcal/mol)
- methoxycarbonyl: COC(=O)CN(C)C(=O)CCN | COC(=O)[CH]N(C)C(=O)CCN + [H] | 89.3
- acetoxy: CC(=O)OCN(C)C(=O)CCN | CC(=O)O[CH]N(C)C(=O)CCN + [H] | 96.1
- hydroxy: CN(CO)C(=O)CCN | CN([CH]O)C(=O)CCN + [H] | 92.8
- vinyl: C=CCN(C)C(=O)CCN | C=C[CH]N(C)C(=O)CCN + [H] | 84.2
- trimethylsilyl: CN(C[Si](C)(C)C)C(=O)CCN | CN([CH][Si](C)(C)C)C(=O)CCN + [H] | 89.8
- bromo: CN(CBr)C(=O)CCN | CN([CH]Br)C(=O)CCN + [H] | 96.8
- phenyl: CN(Cc1ccccc1)C(=O)CCN | CN([CH]c1ccccc1)C(=O)CCN + [H] | 86.4
- isopropyl: CC(C)CN(C)C(=O)CCN | CC(C)[CH]N(C)C(=O)CCN + [H] | 96.7

- 4-pyridyl: c1cc(CCC2CO2)ccn1 | [CH](Cc1ccncc1)C1CO1 + [H] | 98.1
- difluoromethyl: FC(F)CCC1CO1 | FC(F)C[CH]C1CO1 + [H] | 97.4
- aminomethyl: NCCCC1CO1 | NCC[CH]C1CO1 + [H] | 97.9
- methyl: CCCC1CO1 | CC[CH]C1CO1 + [H] | 97.4
- 4-methoxyphenyl: COc1ccc(CCC2CO2)cc1 | COc1ccc(C[CH]C2CO2)cc1 + [H] | 98.8
- carboxy: O=C(O)CCC1CO1 | O=C(O)C[CH]C1CO1 + [H] | 99.1
- H: CCC1CO1 | C[CH]C1CO1 + [H] | 96.7

### Proton affinity

substituent: molecule | product | proton affinity (kcal/mol)
- bromo: FCSCBr | FC[SH+]CBr | 181.6
- acetyl: CC(=O)CSCF | CC(=O)C[SH+]CF | 193.5
- methoxycarbonyl: COC(=O)CSCF | COC(=O)C[SH+]CF | 192.0
- H: CSCF | C[SH+]CF | 188.7
- methylsulfonyl: CS(=O)(=O)CSCF | CS(=O)(=O)C[SH+]CF | 182.2
- nitro: O=[N+]([O-])CSCF | O=[N+]([O-])C[SH+]CF | 173.9
- hydroxymethyl: OCCSCF | OCC[SH+]CF | 193.3
- vinyl: C=CCSCF | C=CC[SH+]CF | 191.3